Tautomers, calculated (isolated molecules, 298.15 K, machine-learned potential, ±1.7 kJ/mol):

| tautomer A | tautomer B | ΔH (A to B) (kJ/mol) | ΔG (A to B) (kJ/mol) | B at equilibrium (%) |
| --- | --- | --- | --- | --- |
| COCC(CC=O)SC | COCC(C=CO)SC | 26 | 30 | <1 |